**Isomers of C9H10BClO3S, computed (gas phase, 298.15 K, ±0.03 eV)**

isomer: relative enthalpy (eV)
O=C(CB(O)O)SCc1ccc(Cl)cc1: 0.000
OB(O)COC(=S)Cc1ccc(Cl)cc1: 0.798
O=C(Cc1ccc(Cl)cc1)SCB(O)O: 0.128